Isomers, computed (isolated molecules, 298.15 K, ±1 kJ/mol)

C10H24BNO3Si:

{"isomer": "C[Si](C)(C)[C@H]1CCC[C@](O)(B(O)O)[C@@H]1CN", "delta_h_relative_to_the_lowest_isomer_listed_kj_per_mol": 0}
{"isomer": "C[Si](C)(C)[C@H]1CCC[C@@](O)(B(O)O)[C@@H]1CN", "delta_h_relative_to_the_lowest_isomer_listed_kj_per_mol": 2}
{"isomer": "C[Si](C)(C)[C@H]1CCC[C@@](O)(B(O)O)[C@H]1CN", "delta_h_relative_to_the_lowest_isomer_listed_kj_per_mol": 30}

C6H8N2O4:

{"isomer": "C=C[C@H](O/C=C/[N+](=O)[O-])C(N)=O", "delta_h_relative_to_the_lowest_isomer_listed_kj_per_mol": 0}
{"isomer": "C=C[C@H](O/C=C\\[N+](=O)[O-])C(N)=O", "delta_h_relative_to_the_lowest_isomer_listed_kj_per_mol": 4}